# Geometry and vibrations of C#CCC(=O)/C(Cl)=C/C=C, C8H7ClO (calculated, gas phase, Å, at the energy minimum)

17
C#CCC(=O)/C(Cl)=C/C=C
C -3.098 1.677 2.876
C -2.647 1.257 1.842
C -2.113 0.751 0.587
C -0.645 0.370 0.679
O -0.001 0.488 1.695
C 0.005 -0.168 -0.557
Cl -0.969 -0.326 -1.982
C 1.303 -0.515 -0.551
C 2.056 -1.045 -1.663
C 3.353 -1.361 -1.551
H -3.486 2.047 3.791
H -2.225 1.491 -0.207
H -2.674 -0.124 0.253
H 1.811 -0.373 0.396
H 1.540 -1.183 -2.603
H 3.908 -1.758 -2.388
H 3.882 -1.228 -0.617

Frequencies (harmonic, cm-1): 30, 74, 94, 121, 160, 191, 216, 320, 320, 374, 386, 400, 441, 574, 656, 658, 658, 675, 764, 908, 918, 947, 958, 979, 998, 1025, 1161, 1214, 1227, 1283, 1323, 1366, 1442, 1454, 1621, 1668, 1760, 2191, 3049, 3085, 3153, 3176, 3193, 3251, 3467
Zero-point energy: 3.343 eV
Entropy at 298.15 K (vibrations below 60 cm^-1 counted as 60): 431.8 J/(mol K)
Rotational constants (GHz): 2.385, 0.577, 0.466